Bonds broken and formed, computed (isolated molecules, 298.15 K, bond dissociation enthalpies in kJ/mol, ±1.9 kJ/mol)

NC(O)CC(=O)O + methane (C) -> CC(N)O + acetic acid (CC(=O)O)
Broken: C-C in NC(O)CC(=O)O 357.3, C-H in methane (C) 438.0
Formed: C-C in CC(N)O 364.8, C-H in acetic acid (CC(=O)O) 412.6
ΔH = 795.3 - 777.4 = 17.9 kJ/mol